Electron affinities of radicals (computed, gas phase, 298.15 K, ±2 kJ/mol):

radical,anion,electron affinity (kJ/mol)
FC(F)(F)C1CNC2C[N]OC2C1,FC(F)(F)C1CNC2C[N-]OC2C1,91
CC(C)[C](N)C(=O)NCCN,CC(C)[C-](N)C(=O)NCCN,101
FC(F)(F)C1C[N]C2CNOC2C1,FC(F)(F)C1C[N-]C2CNOC2C1,163
CC(C)C([NH])C(=O)NCCN,CC(C)C([NH-])C(=O)NCCN,166
C#Cc1ncnc2c1N[C](C(C)=O)C(C=C)C2,C#Cc1ncnc2c1N[C-](C(C)=O)C(C=C)C2,177
CC#CC(O)C[CH]C(=O)O,CC#CC(O)C[CH-]C(=O)O,178
O=C1OC(O)C[C]1Br,O=C1OC(O)C[C-]1Br,219
CC([O])CCl,CC([O-])CCl,233
CNC(=O)c1cccc([O])c1,CNC(=O)c1cccc([O-])c1,248
C#Cc1ncnc2c1[N]C(C(C)=O)C(C=C)C2,C#Cc1ncnc2c1[N-]C(C(C)=O)C(C=C)C2,252
C#Cc1ncnc2c1NC(C([CH2])=O)C(C=C)C2,C#Cc1ncnc2c1NC(C([CH2-])=O)C(C=C)C2,253
C[N]C(=O)c1cccc(O)c1,C[N-]C(=O)c1cccc(O)c1,282
O=C(O)[CH]C=C(C1CC1)[N+](=O)[O-],O=C(O)[CH-]C=C(C1CC1)[N+](=O)[O-],287
CC(C)C(N)C(=O)[N]CCN,CC(C)C(N)C(=O)[N-]CCN,296
O=C(O)[C](CCO)C(=O)O,O=C(O)[C-](CCO)C(=O)O,301
COC(=O)[CH]C(=O)C(=O)O,COC(=O)[CH-]C(=O)C(=O)O,352
[C]#Cc1ncnc2c1NC(C(C)=O)C(C=C)C2,[C-]#Cc1ncnc2c1NC(C(C)=O)C(C=C)C2,361
CC#CC(O)CCC([O])=O,CC#CC(O)CCC(=O)[O-],376
[O]C(=O)CC=C(C1CC1)[N+](=O)[O-],O=C([O-])CC=C(C1CC1)[N+](=O)[O-],391
[O]C(=O)C(CCO)C(=O)O,O=C([O-])C(CCO)C(=O)O,465